Calculated enthalpies of isomers of C12H16O3S (gas phase, 298.15 K, ±0.7 kcal/mol)

isomer: ΔH relative to the lowest isomer listed (kcal/mol)
- CS(=O)(=O)[C@@H]1CCC[C@@H](c2ccccc2)O1: 0.0
- C=C[C@@H](C[C@H](C=C)S(C)(=O)=O)c1ccco1: 38.5